## Enthalpies of isomers, calculated (isolated molecules, 298.15 K)

### C7H13NO2 (±0.8 kJ/mol)

isomer	ΔH relative to the lowest isomer listed (kJ/mol)
CC(=O)O[C@H]1CCC[C@H]1N	6
CC(=O)O[C@H]1CCC[C@@H]1N	0

### C14H17N5O4S (±1.4 kJ/mol)

isomer	ΔH relative to the lowest isomer listed (kJ/mol)
NC(=O)c1c[nH]nc1O[C@H]1CCC[C@H]1NS(=O)(=O)c1ccccn1	17
NC(=O)c1c[nH]nc1O[C@H]1CCC[C@@H]1NS(=O)(=O)c1ccccn1	0

### C10H20O2Si (±1 kJ/mol)

isomer	ΔH relative to the lowest isomer listed (kJ/mol)
C=C[C@H](OC/C=C\OC)[Si](C)(C)C	10
C=C[C@H](OC/C=C/OC)[Si](C)(C)C	0

### C13H12O2S (±3 kJ/mol)

isomer	ΔH relative to the lowest isomer listed (kJ/mol)
COc1ccc(-c2ccc([C@H]3CO3)s2)cc1	185
C[S@](=O)c1cccc(Oc2ccccc2)c1	124
CSc1oc(C=O)cc1Cc1ccccc1	97
CS(=O)(=O)c1ccccc1-c1ccccc1	42
CS(=O)(=O)c1ccc(-c2ccccc2)cc1	29
CS(=O)(=O)c1cccc(-c2ccccc2)c1	29
CC(=O)Oc1cscc1Cc1ccccc1	4
COC(=O)c1cscc1Cc1ccccc1	0

### C10H11NO2S (±1 kJ/mol)

isomer	ΔH relative to the lowest isomer listed (kJ/mol)
CSC/C=C\c1cccc([N+](=O)[O-])c1	8
CSC/C=C/c1cccc([N+](=O)[O-])c1	0

### C8H11NO (±0.8 kJ/mol)

isomer	ΔH relative to the lowest isomer listed (kJ/mol)
C#CC/C=C\[C@H](N)OC=C	6
C#CC/C=C/[C@H](N)OC=C	0

### C12H18OS2 (±1 kJ/mol)

isomer	ΔH relative to the lowest isomer listed (kJ/mol)
OC[C@H](C#CS)[C@H]1CC[C@H]2CC[C@]2(S)C1	48
OC[C@H](C#CS)[C@@H]1CC[C@H]2CC[C@]2(S)C1	30
OC[C@H](C#CS)[C@H]1CC[C@H]2CC[C@@]2(S)C1	3
OC[C@H](C#CS)[C@@H]1CC[C@H]2CC[C@@]2(S)C1	0

### C13H18F3N3OS2 (±1.3 kJ/mol)

isomer	ΔH relative to the lowest isomer listed (kJ/mol)
CO[C@]1(/C=C\c2ncsn2)CC[C@H](N(C)C)[C@H](C(F)(F)F)S1	34
CO[C@]1(/C=C\c2ncsn2)CC[C@H](N(C)C)[C@@H](C(F)(F)F)S1	20
CO[C@]1(/C=C/c2ncsn2)CC[C@@H](N(C)C)[C@H](C(F)(F)F)S1	6
CO[C@]1(/C=C/c2ncsn2)CC[C@H](N(C)C)[C@@H](C(F)(F)F)S1	0